**Computed proton affinity by substituent (gas phase, 298.15 K, ±1.9 kJ/mol)**

substituent	molecule	product	proton affinity (kJ/mol)
cyano	N#CCS(=O)(=O)NCC=O	N#CCS(=O)(=[OH+])NCC=O	783.5
nitro	O=CCNS(=O)(=O)C[N+](=O)[O-]	O=CCNS(=O)(=[OH+])C[N+](=O)[O-]	785.8
fluoro	O=CCNS(=O)(=O)CF	O=CCNS(=O)(=[OH+])CF	800.4
trifluoromethyl	O=CCNS(=O)(=O)CC(F)(F)F	O=CCNS(=O)(=[OH+])CC(F)(F)F	800.6
chloro	O=CCNS(=O)(=O)CCl	O=CCNS(=O)(=[OH+])CCl	809.0
bromo	O=CCNS(=O)(=O)CBr	O=CCNS(=O)(=[OH+])CBr	813.6
formyl	O=CCNS(=O)(=O)CC=O	O=CCNS(=O)(=[OH+])CC=O	829.8
acetoxy	CC(=O)OCS(=O)(=O)NCC=O	CC(=O)OCS(=O)(=[OH+])NCC=O	830.0
H	CS(=O)(=O)NCC=O	CS(=O)(=[OH+])NCC=O	831.3
carboxy	O=CCNS(=O)(=O)CC(=O)O	O=CCNS(=O)(=[OH+])CC(=O)O	832.3
methoxy	COCS(=O)(=O)NCC=O	COCS(=O)(=[OH+])NCC=O	835.0
methyl	CCS(=O)(=O)NCC=O	CCS(=O)(=[OH+])NCC=O	840.8
acetyl	CC(=O)CS(=O)(=O)NCC=O	CC(=O)CS(=O)(=[OH+])NCC=O	841.6
methylthio	CSCS(=O)(=O)NCC=O	CSCS(=O)(=[OH+])NCC=O	846.7
amino	NCS(=O)(=O)NCC=O	NCS(=O)(=[OH+])NCC=O	847.2
cyclopropyl	O=CCNS(=O)(=O)CC1CC1	O=CCNS(=O)(=[OH+])CC1CC1	847.3
hydroxymethyl	O=CCNS(=O)(=O)CCO	O=CCNS(=O)(=[OH+])CCO	848.5
carbamoyl	NC(=O)CS(=O)(=O)NCC=O	NC(=O)CS(=O)(=[OH+])NCC=O	848.9
phenyl	O=CCNS(=O)(=O)Cc1ccccc1	O=CCNS(=O)(=[OH+])Cc1ccccc1	849.5
benzyl	O=CCNS(=O)(=O)CCc1ccccc1	O=CCNS(=O)(=[OH+])CCc1ccccc1	865.2